# Bond dissociation enthalpies (computed, isolated molecules, 298.15 K, some bonds left out, ±2 kJ/mol)

## N#CCC=NCCC(=O)O

{"bond": "C-C", "radicals_formed": "[C]#N + [CH2]C=NCCC(=O)O", "bond_dissociation_enthalpy_kj_per_mol": 453.5}
{"bond": "C-C", "radicals_formed": "[CH2]C#N + [CH]=NCCC(=O)O", "bond_dissociation_enthalpy_kj_per_mol": 348.6}
{"bond": "C-N", "radicals_formed": "[N]=CCC#N + [CH2]CC(=O)O", "bond_dissociation_enthalpy_kj_per_mol": 329.0}
{"bond": "C-C", "radicals_formed": "[CH2]N=CCC#N + [CH2]C(=O)O", "bond_dissociation_enthalpy_kj_per_mol": 317.9}
{"bond": "C-C", "radicals_formed": "[CH2]CN=CCC#N + O=[C]O", "bond_dissociation_enthalpy_kj_per_mol": 395.8}
{"bond": "C-O", "radicals_formed": "N#CCC=NCC[C]=O + hydroxyl radical ([OH])", "bond_dissociation_enthalpy_kj_per_mol": 460.5}
{"bond": "C-H", "radicals_formed": "N#C[CH]C=NCCC(=O)O + hydrogen atom ([H])", "bond_dissociation_enthalpy_kj_per_mol": 355.3}
{"bond": "C-H", "radicals_formed": "N#CC[C]=NCCC(=O)O + hydrogen atom ([H])", "bond_dissociation_enthalpy_kj_per_mol": 418.7}
{"bond": "C-H", "radicals_formed": "N#CCC=N[CH]CC(=O)O + hydrogen atom ([H])", "bond_dissociation_enthalpy_kj_per_mol": 368.9}
{"bond": "C-H", "radicals_formed": "N#CCC=NC[CH]C(=O)O + hydrogen atom ([H])", "bond_dissociation_enthalpy_kj_per_mol": 404.5}
{"bond": "O-H", "radicals_formed": "N#CCC=NCCC([O])=O + hydrogen atom ([H])", "bond_dissociation_enthalpy_kj_per_mol": 462.3}

## N#CCCN=CC1CCC1

{"bond": "C-C", "radicals_formed": "[C]#N + [CH2]CN=CC1CCC1", "bond_dissociation_enthalpy_kj_per_mol": 512.2}
{"bond": "C-C", "radicals_formed": "[CH2]C#N + [CH2]N=CC1CCC1", "bond_dissociation_enthalpy_kj_per_mol": 304.6}
{"bond": "C-N", "radicals_formed": "[CH2]CC#N + [N]=CC1CCC1", "bond_dissociation_enthalpy_kj_per_mol": 323.5}
{"bond": "C-C", "radicals_formed": "[CH]=NCCC#N + [CH]1CCC1", "bond_dissociation_enthalpy_kj_per_mol": 389.5}
{"bond": "C-H", "radicals_formed": "N#C[CH]CN=CC1CCC1 + hydrogen atom ([H])", "bond_dissociation_enthalpy_kj_per_mol": 396.1}
{"bond": "C-H", "radicals_formed": "N#CC[CH]N=CC1CCC1 + hydrogen atom ([H])", "bond_dissociation_enthalpy_kj_per_mol": 370.9}
{"bond": "C-H", "radicals_formed": "N#CCCN=[C]C1CCC1 + hydrogen atom ([H])", "bond_dissociation_enthalpy_kj_per_mol": 406.9}
{"bond": "C-H", "radicals_formed": "N#CCCN=C[C]1CCC1 + hydrogen atom ([H])", "bond_dissociation_enthalpy_kj_per_mol": 366.0}
{"bond": "C-H", "radicals_formed": "N#CCCN=CC1[CH]CC1 + hydrogen atom ([H])", "bond_dissociation_enthalpy_kj_per_mol": 423.3}
{"bond": "C-H", "radicals_formed": "N#CCCN=CC1C[CH]C1 + hydrogen atom ([H])", "bond_dissociation_enthalpy_kj_per_mol": 418.9}

## N#CCCN=C[N+](=O)[O-]

{"bond": "C-C", "radicals_formed": "[C]#N + [CH2]CN=C[N+](=O)[O-]", "bond_dissociation_enthalpy_kj_per_mol": 502.4}
{"bond": "C-C", "radicals_formed": "[CH2]C#N + [CH2]N=C[N+](=O)[O-]", "bond_dissociation_enthalpy_kj_per_mol": 287.6}
{"bond": "C-N", "radicals_formed": "[CH2]CC#N + [N]=C[N+](=O)[O-]", "bond_dissociation_enthalpy_kj_per_mol": 341.7}
{"bond": "C-H", "radicals_formed": "N#C[CH]CN=C[N+](=O)[O-] + hydrogen atom ([H])", "bond_dissociation_enthalpy_kj_per_mol": 396.1}
{"bond": "C-H", "radicals_formed": "N#CC[CH]N=C[N+](=O)[O-] + hydrogen atom ([H])", "bond_dissociation_enthalpy_kj_per_mol": 358.1}
{"bond": "C-H", "radicals_formed": "N#CCCN=[C][N+](=O)[O-] + hydrogen atom ([H])", "bond_dissociation_enthalpy_kj_per_mol": 430.6}
{"bond": "C-N", "radicals_formed": "[CH]=NCCC#N + O=[N+][O-]", "bond_dissociation_enthalpy_kj_per_mol": 232.9}

## N#CCN=CC(=O)O

{"bond": "C-C", "radicals_formed": "[C]#N + [CH2]N=CC(=O)O", "bond_dissociation_enthalpy_kj_per_mol": 420.6}
{"bond": "C-N", "radicals_formed": "[CH2]C#N + [N]=CC(=O)O", "bond_dissociation_enthalpy_kj_per_mol": 277.8}
{"bond": "C-C", "radicals_formed": "[CH]=NCC#N + O=[C]O", "bond_dissociation_enthalpy_kj_per_mol": 374.5}
{"bond": "C-O", "radicals_formed": "N#CCN=C[C]=O + hydroxyl radical ([OH])", "bond_dissociation_enthalpy_kj_per_mol": 452.1}
{"bond": "C-H", "radicals_formed": "N#C[CH]N=CC(=O)O + hydrogen atom ([H])", "bond_dissociation_enthalpy_kj_per_mol": 343.5}
{"bond": "C-H", "radicals_formed": "N#CCN=[C]C(=O)O + hydrogen atom ([H])", "bond_dissociation_enthalpy_kj_per_mol": 418.9}